Tautomeric equilibria (computed, gas phase, 298.15 K, ±0.016 to 0.03 eV)

{"tautomer_a": "CS(=O)(=O)C1=CC(=Cc2ccccc2)N=C(Cl)N1", "tautomer_b": "CS(=O)(=O)c1cc(Cc2ccccc2)nc(Cl)n1", "delta_h_a_to_b_ev": -0.547, "delta_g_a_to_b_ev": -0.536}
{"tautomer_a": "CS(=O)(=O)C1=CC(=Cc2ccccc2)NC(Cl)=N1", "tautomer_b": "CS(=O)(=O)c1cc(Cc2ccccc2)nc(Cl)n1", "delta_h_a_to_b_ev": -0.488, "delta_g_a_to_b_ev": -0.481}
{"tautomer_a": "ONC1NC1=C(O)O", "tautomer_b": "O=C(O)C1NC1NO", "delta_h_a_to_b_ev": -1.708, "delta_g_a_to_b_ev": -1.698}